Computed conformers (isolated molecules, atoms numbered as in the SMILES, hydrogens last, from a machine-learned potential, ±0.4 kJ/mol)

BrCC#CCCc1ccccc1

conformer	shape	energy above the lowest (kJ/mol)
1	C4-C5-C6-C7 -63°; C5-C6-C7-C8 -86°	0.00
2	C4-C5-C6-C7 -63°; C5-C6-C7-C8 -82°	2.28
3	C4-C5-C6-C7 180°; C5-C6-C7-C8 -89°	2.56
4	C4-C5-C6-C7 180°; C5-C6-C7-C8 88°	2.75
5	C4-C5-C6-C7 63°; C5-C6-C7-C8 -97°	3.31

C#CCC#CCC(=O)O

conformer	shape	energy above the lowest (kJ/mol)
1	C5-C6-C7-O8 0°; C6-C7-O9-H15 -180°	0.00
2	C5-C6-C7-O8 -1°; C6-C7-O9-H15 180°	1.10
3	C5-C6-C7-O8 -129°; C6-C7-O9-H15 179°	2.08
4	C5-C6-C7-O8 131°; C6-C7-O9-H15 -179°	2.08
5	C5-C6-C7-O8 -128°; C6-C7-O9-H15 179°	2.23

15
C#CCC#CCC(=O)O conformer 1, 0.00 kJ/mol
C -0.444 -1.877 3.719
C -0.911 -1.506 2.674
C -1.494 -1.061 1.405
C -0.525 -0.391 0.535
C 0.250 0.164 -0.199
C 1.189 0.836 -1.083
C 0.570 1.274 -2.391
O -0.567 1.122 -2.736
O 1.499 1.886 -3.156
H -0.030 -2.201 4.640
H -1.913 -1.921 0.882
H -2.323 -0.383 1.610
H 1.611 1.723 -0.607
H 2.036 0.190 -1.321
H 1.051 2.145 -3.971

15
C#CCC#CCC(=O)O conformer 2, 1.10 kJ/mol
C 2.424 2.419 1.773
C 1.818 1.394 1.947
C 1.079 0.148 2.171
C 0.455 -0.370 0.952
C -0.068 -0.786 -0.049
C -0.688 -1.294 -1.263
C -1.727 -0.362 -1.845
O -2.081 0.691 -1.399
O -2.231 -0.892 -2.981
H 2.952 3.325 1.613
H 1.758 -0.602 2.579
H 0.310 0.320 2.925
H 0.060 -1.478 -2.036
H -1.176 -2.252 -1.082
H -2.886 -0.261 -3.305

15
C#CCC#CCC(=O)O conformer 3, 2.08 kJ/mol
C -1.601 0.018 3.507
C -1.258 0.700 2.577
C -0.848 1.535 1.445
C 0.003 0.820 0.491
C 0.701 0.239 -0.299
C 1.553 -0.487 -1.236
C 0.777 -1.323 -2.229
O 0.985 -2.484 -2.453
O -0.158 -0.603 -2.872
H -1.900 -0.588 4.326
H -1.736 1.904 0.931
H -0.315 2.411 1.819
H 2.156 0.221 -1.808
H 2.227 -1.157 -0.708
H -0.588 -1.207 -3.490

15
C#CCC#CCC(=O)O conformer 4, 2.08 kJ/mol
C -3.657 -0.129 -1.784
C -2.776 0.488 -1.243
C -1.709 1.249 -0.587
C -0.509 0.446 -0.342
C 0.483 -0.206 -0.138
C 1.669 -1.019 0.106
C 2.350 -0.718 1.423
O 2.689 -1.550 2.220
O 2.573 0.597 1.589
H -4.431 -0.676 -2.261
H -1.451 2.109 -1.206
H -2.079 1.643 0.360
H 1.421 -2.077 0.107
H 2.404 -0.846 -0.683
H 3.023 0.690 2.438

C#CCC#CCC(=O)OC

conformer	shape	energy above the lowest (kJ/mol)
1	C5-C6-C7-O8 4°; C6-C7-O9-C10 -179°	0.00
2	C5-C6-C7-O8 -4°; C6-C7-O9-C10 179°	0.03
3	C5-C6-C7-O8 6°; C6-C7-O9-C10 -179°	0.13
4	C5-C6-C7-O8 2°; C6-C7-O9-C10 -179°	0.46
5	C5-C6-C7-O8 -127°; C6-C7-O9-C10 180°	1.54

18
C#CCC#CCC(=O)OC conformer 1, 0.00 kJ/mol
C -3.441 -3.358 1.476
C -2.315 -2.949 1.596
C -0.942 -2.462 1.753
C -0.556 -1.501 0.716
C -0.228 -0.704 -0.123
C 0.154 0.255 -1.150
C 1.043 1.368 -0.634
O 1.491 1.468 0.474
O 1.273 2.249 -1.622
C 2.119 3.343 -1.250
H -4.434 -3.715 1.367
H -0.836 -1.994 2.732
H -0.257 -3.311 1.735
H 0.687 -0.239 -1.963
H -0.728 0.713 -1.599
H 2.186 3.971 -2.130
H 3.101 2.978 -0.962
H 1.684 3.889 -0.417

18
C#CCC#CCC(=O)OC conformer 2, 0.03 kJ/mol
C -0.887 4.298 2.258
C -0.169 3.332 2.238
C 0.712 2.161 2.225
C 0.588 1.369 0.999
C 0.483 0.699 0.006
C 0.345 -0.101 -1.202
C -0.011 -1.547 -0.927
O -0.118 -2.062 0.151
O -0.186 -2.195 -2.090
C -0.516 -3.581 -1.948
H -1.524 5.147 2.272
H 1.745 2.489 2.346
H 0.480 1.528 3.083
H -0.423 0.314 -1.855
H 1.270 -0.096 -1.780
H -1.441 -3.693 -1.389
H 0.280 -4.106 -1.428
H -0.629 -3.958 -2.958

18
C#CCC#CCC(=O)OC conformer 3, 0.13 kJ/mol
C 2.147 4.201 1.531
C 1.182 3.728 0.990
C 0.001 3.166 0.327
C -0.105 1.714 0.489
C -0.197 0.520 0.604
C -0.306 -0.923 0.760
C -0.410 -1.665 -0.557
O -0.315 -1.190 -1.654
O -0.621 -2.970 -0.317
C -0.711 -3.780 -1.496
H 3.001 4.613 2.008
H -0.894 3.644 0.726
H 0.039 3.406 -0.736
H 0.564 -1.318 1.288
H -1.174 -1.188 1.364
H -0.915 -4.784 -1.143
H 0.227 -3.749 -2.045
H -1.512 -3.425 -2.138

18
C#CCC#CCC(=O)OC conformer 4, 0.46 kJ/mol
C -3.314 2.435 -2.426
C -2.496 1.568 -2.590
C -1.500 0.515 -2.808
C -1.016 -0.082 -1.561
C -0.601 -0.569 -0.542
C -0.108 -1.155 0.696
C 1.169 -0.513 1.199
O 1.748 0.411 0.701
O 1.573 -1.141 2.316
C 2.768 -0.604 2.894
H -4.033 3.201 -2.277
H -0.655 0.931 -3.357
H -1.934 -0.262 -3.438
H -0.854 -1.070 1.488
H 0.083 -2.222 0.573
H 2.615 0.434 3.177
H 2.968 -1.214 3.767
H 3.589 -0.662 2.186

C#CCC#CCC1CC1

conformer	shape	energy above the lowest (kJ/mol)
1	C5-C6-C7-C8 -35°	0.00
2	C5-C6-C7-C8 36°	0.31
3	C5-C6-C7-C8 84°	2.07
4	C5-C6-C7-C8 85°	2.07
5	C5-C6-C7-C8 154°	2.20

19
C#CCC#CCC1CC1 conformer 1, 0.00 kJ/mol
C 0.773 1.703 3.455
C 1.189 0.742 2.861
C 1.703 -0.429 2.146
C 0.843 -0.837 1.032
C 0.134 -1.187 0.121
C -0.733 -1.573 -0.990
C -1.113 -0.417 -1.894
C -1.340 0.955 -1.334
C -0.137 0.680 -2.197
H 0.404 2.548 3.980
H 1.805 -1.258 2.847
H 2.705 -0.209 1.774
H -0.228 -2.342 -1.579
H -1.639 -2.028 -0.585
H -1.763 -0.710 -2.707
H -2.141 1.546 -1.751
H -1.161 1.094 -0.279
H 0.821 0.640 -1.699
H -0.123 1.083 -3.198

19
C#CCC#CCC1CC1 conformer 2, 0.31 kJ/mol
C -2.288 2.738 2.087
C -1.647 2.663 1.071
C -0.869 2.584 -0.169
C -0.637 1.207 -0.611
C -0.456 0.075 -0.986
C -0.221 -1.303 -1.412
C 0.829 -2.025 -0.591
C 0.959 -1.777 0.882
C 2.029 -1.298 -0.063
H -2.853 2.801 2.982
H 0.088 3.087 -0.023
H -1.394 3.133 -0.953
H 0.079 -1.299 -2.462
H -1.164 -1.851 -1.356
H 0.996 -3.043 -0.917
H 1.181 -2.619 1.518
H 0.317 -1.024 1.315
H 2.976 -1.813 -0.067
H 2.077 -0.234 -0.245

19
C#CCC#CCC1CC1 conformer 3, 2.07 kJ/mol
C -3.522 1.371 -2.099
C -2.653 1.916 -1.470
C -1.600 2.590 -0.704
C -0.748 1.653 0.035
C -0.046 0.888 0.646
C 0.785 -0.076 1.369
C 0.806 -1.430 0.700
C 1.774 -1.673 -0.416
C 1.985 -2.329 0.924
H -4.285 0.884 -2.653
H -2.061 3.291 -0.007
H -0.987 3.182 -1.385
H 0.419 -0.170 2.393
H 1.807 0.305 1.434
H -0.161 -1.906 0.611
H 2.431 -0.858 -0.684
H 1.460 -2.293 -1.241
H 2.786 -1.954 1.544
H 1.811 -3.391 1.002

19
C#CCC#CCC1CC1 conformer 4, 2.07 kJ/mol
C 4.398 -0.321 0.814
C 3.672 0.279 0.065
C 2.794 1.016 -0.848
C 1.436 0.468 -0.897
C 0.320 0.015 -0.942
C -1.030 -0.551 -0.952
C -1.623 -0.647 0.434
C -2.307 0.551 1.016
C -3.115 -0.645 0.584
H 5.032 -0.856 1.475
H 3.229 1.002 -1.849
H 2.755 2.062 -0.539
H -1.002 -1.538 -1.416
H -1.678 0.070 -1.575
H -1.063 -1.264 1.123
H -2.357 1.438 0.400
H -2.203 0.738 2.073
H -3.705 -0.551 -0.317
H -3.553 -1.265 1.351

C#CCC#CCOC(C)=O

conformer	shape	energy above the lowest (kJ/mol)
1	C5-C6-O7-C8 -81°; C6-O7-C8-C9 177°	0.00
2	C5-C6-O7-C8 79°; C6-O7-C8-C9 -176°	0.15
3	C5-C6-O7-C8 -180°; C6-O7-C8-C9 180°	0.41
4	C5-C6-O7-C8 -82°; C6-O7-C8-C9 176°	0.93
5	C5-C6-O7-C8 -83°; C6-O7-C8-C9 176°	1.17

18
C#CCC#CCOC(C)=O conformer 1, 0.00 kJ/mol
C -3.858 2.189 1.858
C -2.798 1.637 1.999
C -1.505 0.972 2.184
C -0.715 0.907 0.953
C -0.049 0.848 -0.048
C 0.742 0.795 -1.273
O 0.947 -0.554 -1.719
C 1.943 -1.216 -1.088
C 2.027 -2.630 -1.575
O 2.644 -0.716 -0.250
H -4.792 2.675 1.730
H -1.670 -0.040 2.556
H -0.937 1.499 2.951
H 0.214 1.282 -2.087
H 1.706 1.275 -1.119
H 2.935 -3.087 -1.199
H 2.005 -2.657 -2.661
H 1.161 -3.179 -1.211

18
C#CCC#CCOC(C)=O conformer 2, 0.15 kJ/mol
C -1.514 -0.105 3.939
C -1.009 -0.885 3.175
C -0.389 -1.845 2.257
C -0.484 -1.433 0.855
C -0.543 -1.100 -0.301
C -0.628 -0.680 -1.696
O -0.252 0.695 -1.860
C 1.081 0.922 -1.866
C 1.368 2.390 -1.955
O 1.901 0.046 -1.800
H -1.963 0.585 4.609
H -0.869 -2.817 2.379
H 0.660 -1.976 2.526
H -1.653 -0.733 -2.049
H 0.009 -1.306 -2.317
H 0.771 2.844 -2.742
H 2.425 2.539 -2.140
H 1.090 2.858 -1.013

18
C#CCC#CCOC(C)=O conformer 3, 0.41 kJ/mol
C -2.739 -1.970 3.840
C -1.709 -1.481 3.456
C -0.447 -0.889 3.005
C -0.457 -0.552 1.579
C -0.449 -0.271 0.409
C -0.474 0.057 -1.010
O 0.800 0.625 -1.357
C 0.904 0.979 -2.654
C 2.252 1.568 -2.940
O 0.013 0.832 -3.450
H -3.650 -2.399 4.175
H -0.244 0.011 3.588
H 0.368 -1.586 3.206
H -1.261 0.774 -1.234
H -0.649 -0.831 -1.615
H 2.314 1.829 -3.990
H 3.028 0.851 -2.683
H 2.401 2.452 -2.324

18
C#CCC#CCOC(C)=O conformer 4, 0.93 kJ/mol
C -2.601 -2.593 1.164
C -2.763 -1.631 0.459
C -2.974 -0.462 -0.397
C -1.732 0.265 -0.674
C -0.716 0.873 -0.892
C 0.524 1.595 -1.158
O 1.676 0.795 -0.855
C 2.023 0.773 0.452
C 3.172 -0.161 0.677
O 1.462 1.416 1.298
H -2.454 -3.438 1.789
H -3.685 0.211 0.084
H -3.426 -0.782 -1.337
H 0.557 2.514 -0.577
H 0.613 1.826 -2.216
H 2.809 -1.184 0.596
H 3.579 0.001 1.669
H 3.935 -0.017 -0.083

C(#CCCc1ccccc1)CCc1ccccc1

conformer	shape	energy above the lowest (kJ/mol)
1	C2-C3-C4-C5 60°; C3-C4-C5-C6 73°; C1-C11-C12-C13 -63°; C11-C12-C13-C14 -87°	0.00
2	C2-C3-C4-C5 60°; C3-C4-C5-C6 -104°; C1-C11-C12-C13 -65°; C11-C12-C13-C14 -86°	0.03
3	C2-C3-C4-C5 60°; C3-C4-C5-C6 19°; C1-C11-C12-C13 66°; C11-C12-C13-C14 -99°	4.12